# Deprotonation enthalpies (calculated, gas phase, 298.15 K, from a machine-learned potential, ±0.02 eV)

## O=CC=CC=CCO

ion formed,atom,deprotonation enthalpy (eV)
O=CC=CC=CC[O-],O,15.629

## NCc1cc(F)c(C(N)=O)o1

ion formed,atom,deprotonation enthalpy (eV)
[NH-]C(=O)c1oc(CN)cc1F,N,15.359
[NH-]Cc1cc(F)c(C(N)=O)o1,N,16.518

## C#CCCC(=O)OOC

ion formed,atom,deprotonation enthalpy (eV)
C#CC[CH-]C(=O)OOC,C,15.638
[C-]#CCCC(=O)OOC,C,16.142